## Computed bonds broken and formed (gas phase, 298.15 K, bond dissociation enthalpies in kcal/mol, ±0.4 kcal/mol)

CC#CCOC + hydrogen bromide, Br -> CC#CCOCBr + hydrogen, [H][H]: ΔH 9.6 kcal/mol
  broken: C-H in CC#CCOC 96.7, Br-H in hydrogen bromide, Br 87.2
  formed: C-Br in CC#CCOCBr 70.2, H-H in hydrogen, [H][H] 104.1